## Computed bonds broken and formed (gas phase, 298.15 K, bond dissociation enthalpies in kJ/mol, machine-learned potential, ±3 kJ/mol)

O=C1OC(Cc2ccccc2)CC1S + F → O=C1OC(Cc2ccccc2)CC1F + S; broken C-S in O=C1OC(Cc2ccccc2)CC1S 287.0, F-H in F 570.3; formed C-F in O=C1OC(Cc2ccccc2)CC1F 435.2, S-H in S 380.5; ΔH 857.3 - 815.7 = 41.6 kJ/mol